## Conformers, computed (gas phase, atoms numbered as in the SMILES, hydrogens last, from a machine-learned potential, ±0.4 kJ/mol)

### C=CN1[C@@H](S)[C@H](F)N[C@@H]1[N+](=O)[O-]

| conformer | shape | energy above the lowest (kJ/mol) |
| --- | --- | --- |
| 1 | C1-C2-N3-C4 -177°; N3-C4-S5-H17 60°; N8-C9-N10-O11 57° | 0.00 |
| 2 | C1-C2-N3-C4 2°; N3-C4-S5-H17 63°; N8-C9-N10-O11 46° | 0.35 |
| 3 | C1-C2-N3-C4 8°; N3-C4-S5-H17 -61°; N8-C9-N10-O11 42° | 4.13 |
| 4 | C1-C2-N3-C4 170°; N3-C4-S5-H17 -157°; N8-C9-N10-O11 -103° | 6.05 |
| 5 | C1-C2-N3-C4 156°; N3-C4-S5-H17 56°; N8-C9-N10-O11 -74° | 9.88 |

### C=CN1[C@H](S)[C@@H](F)N[C@@H]1[N+](=O)[O-]

| conformer | shape | energy above the lowest (kJ/mol) |
| --- | --- | --- |
| 1 | C1-C2-N3-C4 2°; N3-C4-S5-H17 -47°; N8-C9-N10-O11 107° | 0.00 |
| 2 | C1-C2-N3-C4 -6°; N3-C4-S5-H17 49°; N8-C9-N10-O11 14° | 1.19 |
| 3 | C1-C2-N3-C4 167°; N3-C4-S5-H17 -59°; N8-C9-N10-O11 136° | 3.59 |
| 4 | C1-C2-N3-C4 1°; N3-C4-S5-H17 -175°; N8-C9-N10-O11 -170° | 7.35 |

### C=CN1[C@H](S)[C@H](F)N[C@@H]1[N+](=O)[O-]

| conformer | shape | energy above the lowest (kJ/mol) |
| --- | --- | --- |
| 1 | C1-C2-N3-C4 -172°; N3-C4-S5-H17 -62°; N8-C9-N10-O11 -121° | 0.00 |
| 2 | C1-C2-N3-C4 9°; N3-C4-S5-H17 -64°; N8-C9-N10-O11 47° | 1.74 |
| 3 | C1-C2-N3-C4 4°; N3-C4-S5-H17 85°; N8-C9-N10-O11 34° | 7.97 |

### COC(=O)[C@@]1([C@@H](C)c2cocn2)c2cc(O)[nH]c2CC[C@@H]1CCO

| conformer | shape | energy above the lowest (kJ/mol) |
| --- | --- | --- |
| 1 | C1-O2-C3-O4 -7°; O2-C3-C5-C6 -52°; C3-C5-C6-C7 177°; C5-C6-C8-C9 -129°; C14-C15-O16-H35 0°; hydrogen bond O24-H···O4 2.03 Å | 0.00 |
| 2 | C1-O2-C3-O4 1°; O2-C3-C5-C6 -169°; C3-C5-C6-C7 67°; C5-C6-C8-C9 116°; C14-C15-O16-H35 -3° | 11.66 |
| 3 | C1-O2-C3-O4 0°; O2-C3-C5-C6 34°; C3-C5-C6-C7 57°; C5-C6-C8-C9 -70°; C14-C15-O16-H35 6° | 11.84 |
| 4 | C1-O2-C3-O4 -2°; O2-C3-C5-C6 147°; C3-C5-C6-C7 172°; C5-C6-C8-C9 79°; C14-C15-O16-H35 -2° | 13.12 |
| 5 | C1-O2-C3-O4 3°; O2-C3-C5-C6 145°; C3-C5-C6-C7 169°; C5-C6-C8-C9 -142°; C14-C15-O16-H35 1° | 17.45 |

### COC(=O)[C@@]1([C@@H](C)c2cocn2)c2cc(O)[nH]c2CC[C@H]1CCO

| conformer | shape | energy above the lowest (kJ/mol) |
| --- | --- | --- |
| 1 | C1-O2-C3-O4 -1°; O2-C3-C5-C6 65°; C3-C5-C6-C7 47°; C5-C6-C8-C9 -63°; C14-C15-O16-H35 3° | 0.00 |
| 2 | C1-O2-C3-O4 4°; O2-C3-C5-C6 133°; C3-C5-C6-C7 170°; C5-C6-C8-C9 -133°; C14-C15-O16-H35 2° | 2.56 |
| 3 | C1-O2-C3-O4 -5°; O2-C3-C5-C6 -98°; C3-C5-C6-C7 -68°; C5-C6-C8-C9 97°; C14-C15-O16-H35 4° | 5.05 |
| 4 | C1-O2-C3-O4 0°; O2-C3-C5-C6 55°; C3-C5-C6-C7 51°; C5-C6-C8-C9 -66°; C14-C15-O16-H35 4° | 8.49 |
| 5 | C1-O2-C3-O4 6°; O2-C3-C5-C6 68°; C3-C5-C6-C7 -77°; C5-C6-C8-C9 100°; C14-C15-O16-H35 6° | 9.56 |

### COC(=O)[C@@]1([C@H](C)c2cocn2)c2cc(O)[nH]c2CC[C@@H]1CCO

| conformer | shape | energy above the lowest (kJ/mol) |
| --- | --- | --- |
| 1 | C1-O2-C3-O4 -1°; O2-C3-C5-C6 -106°; C3-C5-C6-C7 40°; C5-C6-C8-C9 61°; C14-C15-O16-H35 -1° | 0.00 |
| 2 | C1-O2-C3-O4 1°; O2-C3-C5-C6 -57°; C3-C5-C6-C7 -59°; C5-C6-C8-C9 -54°; C14-C15-O16-H35 2° | 1.64 |
| 3 | C1-O2-C3-O4 1°; O2-C3-C5-C6 -57°; C3-C5-C6-C7 -60°; C5-C6-C8-C9 -54°; C14-C15-O16-H35 3° | 1.78 |
| 4 | C1-O2-C3-O4 -2°; O2-C3-C5-C6 175°; C3-C5-C6-C7 65°; C5-C6-C8-C9 76°; C14-C15-O16-H35 -2° | 4.84 |
| 5 | C1-O2-C3-O4 -1°; O2-C3-C5-C6 121°; C3-C5-C6-C7 -63°; C5-C6-C8-C9 -55°; C14-C15-O16-H35 6° | 7.78 |